# Bond strengths (calculated, gas phase, 298.15 K, ±2 kJ/mol)

## CSC(C)(C)CS(C)(=O)=O

bond,radicals formed,bond dissociation enthalpy (kJ/mol)
C-S,[CH3] + CC(C)([S])CS(C)(=O)=O,311.4
C-S,C[S] + C[C](C)CS(C)(=O)=O,279.2
C-C,CS[C](C)CS(C)(=O)=O + [CH3],328.2
C-C,CS[C](C)C + [CH2]S(C)(=O)=O,350.1
C-S,[CH2]C(C)(C)SC + C[S](=O)=O,289.1
C-S,CSC(C)(C)C[S](=O)=O + [CH3],294.5
C-H,[CH2]SC(C)(C)CS(C)(=O)=O + [H],391.2
C-H,[CH2]C(C)(CS(C)(=O)=O)SC + [H],424.9
C-H,CSC(C)(C)[CH]S(C)(=O)=O + [H],409.3
C-H,[CH2]S(=O)(=O)CC(C)(C)SC + [H],437.7

## CSC(C)(C)C[N+](=O)[O-]

bond,radicals formed,bond dissociation enthalpy (kJ/mol)
C-S,[CH3] + CC(C)([S])C[N+](=O)[O-],311.3
C-S,C[S] + C[C](C)C[N+](=O)[O-],286.9
C-C,CS[C](C)C[N+](=O)[O-] + [CH3],335.8
C-C,CS[C](C)C + [CH2][N+](=O)[O-],346.0
C-H,[CH2]SC(C)(C)C[N+](=O)[O-] + [H],393.0
C-H,[CH2]C(C)(C[N+](=O)[O-])SC + [H],424.3
C-H,CSC(C)(C)[CH][N+](=O)[O-] + [H],405.3
C-N,[CH2]C(C)(C)SC + O=[N+][O-],250.9

## CSCC(C)(C)Br

bond,radicals formed,bond dissociation enthalpy (kJ/mol)
C-S,[CH3] + CC(C)(Br)C[S],304.6
C-S,C[S] + [CH2]C(C)(C)Br,295.1
C-C,[CH2]SC + C[C](C)Br,334.7
C-C,CSC[C](C)Br + [CH3],363.8
C-Br,CSC[C](C)C + [Br],289.3
C-H,[CH2]SCC(C)(C)Br + [H],391.7
C-H,CS[CH]C(C)(C)Br + [H],377.1
C-H,[CH2]C(C)(Br)CSC + [H],416.7